**Calculated bonds broken and formed (gas phase, 298.15 K, bond dissociation enthalpies in kcal/mol, machine-learned potential, ±0.5 kcal/mol)**

C=CCC(=O)OCCO + S (hydrogen sulfide) -> C=CS + CC(=O)OCCO; broken C-C in C=CCC(=O)OCCO 96.3, S-H in S (hydrogen sulfide) 90.9; formed C-S in C=CS 86.2, C-H in CC(=O)OCCO 98.6; ΔH 187.2 - 184.8 = 2.4 kcal/mol

C=CCC(=O)OCN + OO (hydrogen peroxide) -> C=CC(O)C(=O)OCN + O (water); broken C-H in C=CCC(=O)OCN 84.3, O-O in OO (hydrogen peroxide) 50.1; formed C-O in C=CC(O)C(=O)OCN 80.2, H-O in O (water) 118.6; ΔH 134.4 - 198.8 = -64.4 kcal/mol

C=CCC(=O)OCO + Br (hydrogen bromide) -> OCBr + C=CCC(=O)O; broken C-O in C=CCC(=O)OCO 93.3, Br-H in Br (hydrogen bromide) 87.2; formed C-Br in OCBr 68.7, O-H in C=CCC(=O)O 109.8; ΔH 180.5 - 178.5 = 2.0 kcal/mol

C=CCOC(=O)CS + CCl (chloromethane) -> C=CCOC + O=C(Cl)CS; broken O-C in C=CCOC(=O)CS 99.2, C-Cl in CCl (chloromethane) 83.6; formed O-C in C=CCOC 83.9, C-Cl in O=C(Cl)CS 82.9; ΔH 182.8 - 166.8 = 16.0 kcal/mol

C=CCOC(=O)CSC + ClCl (chlorine) -> C=CC(Cl)OC(=O)CSC + Cl (hydrogen chloride); broken C-H in C=CCOC(=O)CSC 84.0, Cl-Cl in ClCl (chlorine) 57.8; formed C-Cl in C=CC(Cl)OC(=O)CSC 68.1, H-Cl in Cl (hydrogen chloride) 103.0; ΔH 141.8 - 171.1 = -29.3 kcal/mol